**Computed bond strengths (isolated molecules, 298.15 K, machine-learned potential, ±2 kJ/mol)**

N#Cc1cccc(NCCc2ccccc2)c1

| bond | radicals formed | bond dissociation enthalpy (kJ/mol) |
| --- | --- | --- |
| C-C | [C]#N + [c]1cccc(NCCc2ccccc2)c1 | 561 |
| C-H | N#Cc1[c]ccc(NCCc2ccccc2)c1 + hydrogen atom, [H] | 484 |
| C-H | N#Cc1[c]c(NCCc2ccccc2)ccc1 + hydrogen atom, [H] | 479 |
| C-H | N#Cc1c[c]cc(NCCc2ccccc2)c1 + hydrogen atom, [H] | 472 |
| C-H | N#Cc1cccc(NCCc2cc[c]cc2)c1 + hydrogen atom, [H] | 472 |
| C-H | N#Cc1cc[c]c(NCCc2ccccc2)c1 + hydrogen atom, [H] | 471 |
| C-H | N#Cc1cccc(NCCc2c[c]ccc2)c1 + hydrogen atom, [H] | 471 |
| C-H | N#Cc1cccc(NCCc2[c]cccc2)c1 + hydrogen atom, [H] | 470 |
| C-C | [CH2]CNc1cccc(C#N)c1 + phenyl radical, [c]1ccccc1 | 437 |
| C-N | N#Cc1c[c]ccc1 + [NH]CCc1ccccc1 | 432 |
| C-H | N#Cc1cccc(N[CH]Cc2ccccc2)c1 + hydrogen atom, [H] | 383 |
| C-H | N#Cc1cccc(NC[CH]c2ccccc2)c1 + hydrogen atom, [H] | 376 |
| N-H | N#Cc1cccc([N]CCc2ccccc2)c1 + hydrogen atom, [H] | 375 |
| C-N | N#Cc1cccc([NH])c1 + [CH2]Cc1ccccc1 | 324 |
| C-C | [CH2]Nc1cccc(C#N)c1 + benzyl radical, [CH2]c1ccccc1 | 296 |

N#Cc1cccc(NCF)c1

| bond | radicals formed | bond dissociation enthalpy (kJ/mol) |
| --- | --- | --- |
| C-C | [C]#N + FCNc1c[c]ccc1 | 559 |
| C-H | N#Cc1[c]ccc(NCF)c1 + hydrogen atom, [H] | 483 |
| C-H | N#Cc1[c]c(NCF)ccc1 + hydrogen atom, [H] | 480 |
| C-H | N#Cc1c[c]cc(NCF)c1 + hydrogen atom, [H] | 474 |
| C-H | N#Cc1cc[c]c(NCF)c1 + hydrogen atom, [H] | 474 |
| C-F | [CH2]Nc1cccc(C#N)c1 + fluorine atom, [F] | 456 |
| C-N | N#Cc1c[c]ccc1 + [NH]CF | 430 |
| C-H | N#Cc1cccc(N[CH]F)c1 + hydrogen atom, [H] | 413 |
| N-H | N#Cc1cccc([N]CF)c1 + hydrogen atom, [H] | 393 |
| C-N | N#Cc1cccc([NH])c1 + [CH2]F | 344 |

N#Cc1cccc(NC[N+](=O)[O-])c1

| bond | radicals formed | bond dissociation enthalpy (kJ/mol) |
| --- | --- | --- |
| C-C | [C]#N + O=[N+]([O-])CNc1c[c]ccc1 | 557 |
| C-H | N#Cc1[c]ccc(NC[N+](=O)[O-])c1 + hydrogen atom, [H] | 484 |
| C-H | N#Cc1[c]c(NC[N+](=O)[O-])ccc1 + hydrogen atom, [H] | 479 |
| C-H | N#Cc1c[c]cc(NC[N+](=O)[O-])c1 + hydrogen atom, [H] | 475 |
| C-H | N#Cc1cc[c]c(NC[N+](=O)[O-])c1 + hydrogen atom, [H] | 472 |
| C-N | N#Cc1c[c]ccc1 + [NH]C[N+](=O)[O-] | 426 |
| N-H | N#Cc1cccc([N]C[N+](=O)[O-])c1 + hydrogen atom, [H] | 398 |
| C-H | N#Cc1cccc(N[CH][N+](=O)[O-])c1 + hydrogen atom, [H] | 353 |
| C-N | N#Cc1cccc([NH])c1 + [CH2][N+](=O)[O-] | 321 |
| C-N | [CH2]Nc1cccc(C#N)c1 + O=[N+][O-] | 226 |